## Electron affinities of radicals, calculated (isolated molecules, 298.15 K, ±0.5 kcal/mol)

radical: anion, electron affinity (kcal/mol)
- COCCC(=O)[C](O)CF: COCCC(=O)[C-](O)CF, 42.0
- COC[C](O)C(=O)CF: COC[C-](O)C(=O)CF, 44.3
- COCC(=O)[C](O)OC(F)(F)F: COCC(=O)[C-](O)OC(F)(F)F, 47.6
- COc1ccc([C](O)C(=O)C[N+](=O)[O-])cc1: COc1ccc([C-](O)C(=O)C[N+](=O)[O-])cc1, 50.9
- COCC(O)C(=O)[CH]F: COCC(O)C(=O)[CH-]F, 51.0
- CO[CH]C(=O)C(O)OC(F)(F)F: CO[CH-]C(=O)C(O)OC(F)(F)F, 54.8
- COC[CH]C(=O)C(O)CF: COC[CH-]C(=O)C(O)CF, 59.6
- COCC([O])C(=O)CF: COCC([O-])C(=O)CF, 62.8
- COCCC(=O)C([O])CF: COCCC(=O)C([O-])CF, 63.0
- COc1ccc(C([O])C(=O)C[N+](=O)[O-])cc1: COc1ccc(C([O-])C(=O)C[N+](=O)[O-])cc1, 77.5